Tautomers (computed, gas phase, 298.15 K, ±3 kJ/mol)

| tautomer A | tautomer B | ΔH (A to B) (kJ/mol) | ΔG (A to B) (kJ/mol) | B at equilibrium (%) |
| --- | --- | --- | --- | --- |
| O=C1C=NC=NC1 | Oc1cncnc1 | -87 | -84 | >99 |
| C=CCC=CCOC(=C)O | C=CCC=CCOC(C)=O | -111 | -111 | >99 |
| C=C(O)OCC(=O)c1cccc(SC)c1 | CSc1cccc(C(=O)COC(C)=O)c1 | -113 | -117 | >99 |
| C=C(O)OC=C(O)c1cccc(SC)c1 | CSc1cccc(C(=O)COC(C)=O)c1 | -148 | -148 | >99 |
| CSc1cccc(C(O)=COC(C)=O)c1 | CSc1cccc(C(=O)COC(C)=O)c1 | -39 | -37 | >99 |